# Conformers, computed (isolated molecules, atoms numbered as in the SMILES, hydrogens last, from a machine-learned potential, ±0.1 kcal/mol)

## CC[C@@](C)(CN)[C@H]1N[C@@H](C(C)(C)C)CC[C@@H]1OC(F)(F)F

{"conformer": "1", "shape": "C1-C2-C3-C4 -62°; C2-C3-C5-N6 168°; C3-C5-N6-H32 160°; C2-C3-C7-N8 -73°; N8-C9-C10-C11 -62°; C3 on C7 equatorial; C10 on C9 equatorial; O17 on C16 equatorial", "energy_above_the_lowest_kcal_per_mol": 0.00}
{"conformer": "2", "shape": "C1-C2-C3-C4 171°; C2-C3-C5-N6 77°; C3-C5-N6-H32 89°; C2-C3-C7-N8 49°; N8-C9-C10-C11 56°; C3 on C7 equatorial; C10 on C9 equatorial; O17 on C16 equatorial; hydrogen bond N6-H···O17 2.28 Å", "energy_above_the_lowest_kcal_per_mol": 0.40}
{"conformer": "3", "shape": "C1-C2-C3-C4 -69°; C2-C3-C5-N6 61°; C3-C5-N6-H32 -81°; C2-C3-C7-N8 51°; N8-C9-C10-C11 178°; C3 on C7 equatorial; C10 on C9 equatorial; O17 on C16 equatorial", "energy_above_the_lowest_kcal_per_mol": 1.30}
{"conformer": "4", "shape": "C1-C2-C3-C4 176°; C2-C3-C5-N6 82°; C3-C5-N6-H32 -50°; C2-C3-C7-N8 46°; N8-C9-C10-C11 179°; C3 on C7 equatorial; C10 on C9 equatorial; O17 on C16 equatorial; hydrogen bond N6-H···O17 2.29 Å", "energy_above_the_lowest_kcal_per_mol": 1.46}
{"conformer": "5", "shape": "C1-C2-C3-C4 -145°; C2-C3-C5-N6 -174°; C3-C5-N6-H32 -179°; C2-C3-C7-N8 170°; N8-C9-C10-C11 60°; C3 on C7 equatorial; C10 on C9 equatorial; O17 on C16 equatorial; hydrogen bond N8-H···N6 2.08 Å", "energy_above_the_lowest_kcal_per_mol": 3.91}

## C=C(C)/C=C(/O)Cc1ccncc1

{"conformer": "1", "shape": "C1-C2-C4-C5 -45°; C4-C5-O6-H20 -4°; C4-C5-C7-C8 103°; C5-C7-C8-C9 51°", "energy_above_the_lowest_kcal_per_mol": 0.00}
{"conformer": "2", "shape": "C1-C2-C4-C5 53°; C4-C5-O6-H20 -1°; C4-C5-C7-C8 112°; C5-C7-C8-C9 86°", "energy_above_the_lowest_kcal_per_mol": 0.73}
{"conformer": "3", "shape": "C1-C2-C4-C5 174°; C4-C5-O6-H20 2°; C4-C5-C7-C8 -109°; C5-C7-C8-C9 -98°", "energy_above_the_lowest_kcal_per_mol": 0.88}
{"conformer": "4", "shape": "C1-C2-C4-C5 -45°; C4-C5-O6-H20 -174°; C4-C5-C7-C8 113°; C5-C7-C8-C9 -33°", "energy_above_the_lowest_kcal_per_mol": 0.88}
{"conformer": "5", "shape": "C1-C2-C4-C5 -45°; C4-C5-O6-H20 161°; C4-C5-C7-C8 -131°; C5-C7-C8-C9 58°", "energy_above_the_lowest_kcal_per_mol": 0.95}

## c1cncc(CCCc2cc3ccccc3cn2)c1

{"conformer": "1", "shape": "C4-C5-C6-C7 120°; C5-C6-C7-C8 -60°; C6-C7-C8-C9 78°; C7-C8-C9-C10 -117°", "energy_above_the_lowest_kcal_per_mol": 0.00}
{"conformer": "2", "shape": "C4-C5-C6-C7 114°; C5-C6-C7-C8 -59°; C6-C7-C8-C9 -59°; C7-C8-C9-C10 120°", "energy_above_the_lowest_kcal_per_mol": 0.31}
{"conformer": "3", "shape": "C4-C5-C6-C7 114°; C5-C6-C7-C8 -58°; C6-C7-C8-C9 -58°; C7-C8-C9-C10 121°", "energy_above_the_lowest_kcal_per_mol": 0.33}
{"conformer": "4", "shape": "C4-C5-C6-C7 67°; C5-C6-C7-C8 58°; C6-C7-C8-C9 57°; C7-C8-C9-C10 -125°", "energy_above_the_lowest_kcal_per_mol": 0.80}
{"conformer": "5", "shape": "C4-C5-C6-C7 87°; C5-C6-C7-C8 69°; C6-C7-C8-C9 66°; C7-C8-C9-C10 86°", "energy_above_the_lowest_kcal_per_mol": 1.09}

## C[Si](C)(C)Cc1cccc2[nH]nnc12

{"conformer": "1", "shape": "C1-Si2-C5-C6 172°; Si2-C5-C6-C7 88°", "energy_above_the_lowest_kcal_per_mol": 0.00}
{"conformer": "2", "shape": "C1-Si2-C5-C6 -62°; Si2-C5-C6-C7 89°", "energy_above_the_lowest_kcal_per_mol": 0.04}
{"conformer": "3", "shape": "C1-Si2-C5-C6 -25°; Si2-C5-C6-C7 101°", "energy_above_the_lowest_kcal_per_mol": 1.12}

## CC(=O)COCOCC=O

{"conformer": "1", "shape": "C1-C2-C4-O5 -22°; C2-C4-O5-C6 176°; C4-O5-C6-O7 -73°; O5-C6-O7-C8 -68°; C6-O7-C8-C9 95°", "energy_above_the_lowest_kcal_per_mol": 0.00}
{"conformer": "2", "shape": "C1-C2-C4-O5 2°; C2-C4-O5-C6 171°; C4-O5-C6-O7 -75°; O5-C6-O7-C8 -65°; C6-O7-C8-C9 78°", "energy_above_the_lowest_kcal_per_mol": 0.06}
{"conformer": "3", "shape": "C1-C2-C4-O5 -173°; C2-C4-O5-C6 93°; C4-O5-C6-O7 -65°; O5-C6-O7-C8 -73°; C6-O7-C8-C9 164°", "energy_above_the_lowest_kcal_per_mol": 0.22}
{"conformer": "4", "shape": "C1-C2-C4-O5 177°; C2-C4-O5-C6 77°; C4-O5-C6-O7 71°; O5-C6-O7-C8 70°; C6-O7-C8-C9 78°", "energy_above_the_lowest_kcal_per_mol": 1.11}
{"conformer": "5", "shape": "C1-C2-C4-O5 -177°; C2-C4-O5-C6 -76°; C4-O5-C6-O7 -68°; O5-C6-O7-C8 -68°; C6-O7-C8-C9 167°", "energy_above_the_lowest_kcal_per_mol": 1.90}

## Br[C@@H]1COCCSC1

{"conformer": "1", "shape": "differs in other angles", "energy_above_the_lowest_kcal_per_mol": 0.00}
{"conformer": "2", "shape": "differs in other angles", "energy_above_the_lowest_kcal_per_mol": 0.61}
{"conformer": "3", "shape": "differs in other angles", "energy_above_the_lowest_kcal_per_mol": 1.04}
{"conformer": "4", "shape": "differs in other angles", "energy_above_the_lowest_kcal_per_mol": 1.77}

17
Br[C@@H]1COCCSC1 conformer 1, 0.00 kcal/mol
Br -0.9163 0.4755 -3.1755
C -0.5726 0.1157 -1.2772
C 0.3295 1.2058 -0.6980
O -0.0768 1.5482 0.6124
C 0.3976 0.7164 1.6484
C -0.1289 -0.7103 1.6035
S 0.7062 -1.7627 0.3955
C -0.0624 -1.3124 -1.1872
H -1.5504 0.2147 -0.8144
H 0.2199 2.1138 -1.2841
H 1.3772 0.8900 -0.7193
H 1.4920 0.6936 1.6484
H 0.0569 1.1963 2.5656
H -1.2092 -0.7270 1.4607
H 0.0824 -1.1912 2.5594
H -0.8724 -2.0015 -1.4165
H 0.7273 -1.4651 -1.9217

17
Br[C@@H]1COCCSC1 conformer 2, 0.61 kcal/mol
Br 1.2251 -1.7165 -2.1440
C 1.3752 -0.6866 -0.4978
C 0.3802 -1.2219 0.5245
O -0.9449 -1.2245 0.0573
C -1.7634 -0.1579 0.4843
C -1.1746 1.2337 0.2767
S -0.3185 1.4465 -1.2951
C 1.2882 0.8005 -0.7945
H 2.3804 -0.9050 -0.1367
H 0.6430 -2.2544 0.7517
H 0.4802 -0.6378 1.4476
H -2.6748 -0.2622 -0.0999
H -2.0175 -0.2755 1.5451
H -1.9829 1.9642 0.3067
H -0.4769 1.4982 1.0726
H 1.9771 1.0536 -1.5980
H 1.6042 1.3456 0.0997

17
Br[C@@H]1COCCSC1 conformer 3, 1.04 kcal/mol
Br 2.2609 -0.4468 2.3734
C 0.9755 0.0670 0.9862
C -0.1787 -0.9587 0.9996
O -0.6441 -1.2775 -0.2907
C -1.5173 -0.3294 -0.8681
C -0.9393 1.0742 -0.9141
S 0.7469 1.1575 -1.5547
C 1.6744 0.1391 -0.3538
H 0.6581 1.0550 1.3049
H 0.1873 -1.8948 1.4121
H -0.9922 -0.5946 1.6362
H -1.7032 -0.6915 -1.8765
H -2.4658 -0.3089 -0.3170
H -1.5278 1.6858 -1.5983
H -0.9919 1.5552 0.0620
H 2.6384 0.6294 -0.2462
H 1.8186 -0.8609 -0.7551

17
Br[C@@H]1COCCSC1 conformer 4, 1.77 kcal/mol
Br 0.6077 -2.4068 2.0332
C 0.0753 -0.6121 1.4847
C -1.0598 -0.7721 0.4866
O -1.4942 0.4675 -0.0300
C -0.6867 1.1151 -1.0098
C 0.3201 0.2436 -1.7323
S 1.7616 -0.2864 -0.7433
C 1.2592 0.1608 0.9304
H -0.2774 -0.1337 2.3957
H -0.7434 -1.4566 -0.3019
H -1.9244 -1.2070 0.9826
H -1.3824 1.5118 -1.7503
H -0.1782 1.9662 -0.5514
H 0.7156 0.8254 -2.5637
H -0.1668 -0.6380 -2.1461
H 1.0301 1.2253 0.9726
H 2.1437 -0.0029 1.5430